**Enthalpies of isomers, calculated (isolated molecules, 298.15 K)**

C14H11N5O3S (±0.04 eV):

isomer,relative enthalpy (eV)
N#Cc1ccc(C(=O)C[C@@H]2CNc3nsnc3[C@@H]2[N+](=O)[O-])cc1,2.286
O=C(c1ccccc1)N(c1cccnn1)S(=O)(=O)c1ccn[nH]1,1.574
O=C(Oc1cccnc1)c1cncc([C@@H](O)Cc2nnsn2)c1,0.542
COC(=O)c1ncncc1Sc1ccnc2nc(CO)ncc12,0.000

C6H6O (±0.014 eV):

isomer,relative enthalpy (eV)
C=CCC#CC=O,2.763
c1occ2c1CC2,2.469
O=C1C=CC=CC1,0.785
Oc1ccccc1,0.000

C14H20O2 (±0.03 eV):

isomer,relative enthalpy (eV)
C=C(C)C(CCc1ccccc1)(OC)OC,1.909
CC(C)[C@@H](O)CC(=O)CCc1ccccc1,0.448
Cc1ccc(CC(=O)C[C@@H](O)C(C)C)cc1,0.419
CC(C)COC(=O)c1cccc(C(C)C)c1,0.004
CC(=O)O[C@@H](Cc1ccccc1)CC(C)C,0.000

C7H8 (±0.014 eV):

isomer,relative enthalpy (eV)
C=C[C@@H]1[C@H]2C=C[C@@H]12,0.600
CC#C[C@@H]1C=CC1,0.224
CC#CC1=CCC1,0.000